Conformers, calculated (gas phase, atoms numbered as in the SMILES, hydrogens last, ±0.4 kJ/mol):

C=CO[C@@H](C#N)/C=C\C1CCC1:

| conformer | shape | energy above the lowest (kJ/mol) |
| --- | --- | --- |
| 1 | C1-C2-O3-C4 -3°; C2-O3-C4-C5 71°; O3-C4-C7-C8 166°; C7-C8-C9-C10 115° | 0.0 |
| 2 | C1-C2-O3-C4 0°; C2-O3-C4-C5 161°; O3-C4-C7-C8 133°; C7-C8-C9-C10 128° | 2.1 |
| 3 | C1-C2-O3-C4 2°; C2-O3-C4-C5 163°; O3-C4-C7-C8 160°; C7-C8-C9-C10 -138° | 3.6 |
| 4 | C1-C2-O3-C4 -3°; C2-O3-C4-C5 72°; O3-C4-C7-C8 123°; C7-C8-C9-C10 -179° | 3.8 |
| 5 | C1-C2-O3-C4 -3°; C2-O3-C4-C5 71°; O3-C4-C7-C8 171°; C7-C8-C9-C10 -150° | 4.6 |

COC(=O)c1cc(NC(C)=O)nc(NC(C)=O)n1:

| conformer | shape | energy above the lowest (kJ/mol) |
| --- | --- | --- |
| 1 | C1-O2-C3-O4 0°; O2-C3-C5-C6 179°; C6-C7-N8-C9 -1°; C7-N8-C9-C10 -180°; N12-C13-N14-C15 -180° | 0.0 |
| 2 | C1-O2-C3-O4 0°; O2-C3-C5-C6 0°; C6-C7-N8-C9 0°; C7-N8-C9-C10 -178°; N12-C13-N14-C15 180° | 1.4 |
| 3 | C1-O2-C3-O4 0°; O2-C3-C5-C6 180°; C6-C7-N8-C9 -1°; C7-N8-C9-C10 178°; N12-C13-N14-C15 2° | 4.3 |
| 4 | C1-O2-C3-O4 0°; O2-C3-C5-C6 -180°; C6-C7-N8-C9 180°; C7-N8-C9-C10 0°; N12-C13-N14-C15 180° | 10.1 |
| 5 | C1-O2-C3-O4 0°; O2-C3-C5-C6 177°; C6-C7-N8-C9 3°; C7-N8-C9-C10 1°; N12-C13-N14-C15 -179° | 13.4 |